Calculated positions (Å), relaxed molecules. Atoms in no particular order

28
C12H11NO3S
C 1.987 -0.708 -0.301
O 5.408 -2.755 0.618
C 0.808 -1.017 0.388
C 2.016 -2.694 1.654
N 4.412 -3.063 1.256
H -1.558 -0.532 1.946
C -2.225 3.939 -1.280
C -2.559 0.622 0.349
C -1.522 -0.146 0.939
H -1.790 4.819 -1.742
C 3.169 -1.377 -0.026
C -2.267 1.027 -0.924
C 3.164 -2.358 0.953
H -3.157 4.215 -0.777
H 1.982 0.074 -1.048
C 0.840 -2.024 1.361
S -0.711 0.479 -1.404
H -0.068 -2.295 1.879
H -4.043 2.096 -1.330
C -3.113 1.843 -1.853
C -0.442 -0.308 0.110
H -3.486 0.873 0.844
H 4.084 -1.146 -0.547
O -2.469 3.009 -2.316
H 2.054 -3.471 2.400
H -3.365 1.276 -2.746
H -1.530 3.539 -0.537
O 4.383 -3.917 2.130

Bonds of each atom but hydrogen, with their lengths:
C1: C3 1.400, C11 1.386, H15 1.081
O2: N5 1.222
C3: C1 1.400, C16 1.401, C21 1.464
C4: C13 1.386, C16 1.385, H25 1.078
N5: O2 1.222, C13 1.465, O28 1.222
C7: H10 1.085, H14 1.094, O24 1.413, H27 1.093
C8: C9 1.419, C12 1.367, H22 1.080
C9: H6 1.079, C8 1.419, C21 1.371
C11: C1 1.386, C13 1.386, H23 1.078
C12: C8 1.367, S17 1.718, C20 1.498
C13: C4 1.386, N5 1.465, C11 1.386
C16: C3 1.401, C4 1.385, H18 1.080
S17: C12 1.718, C21 1.727
C20: C12 1.498, H19 1.097, O24 1.410, H26 1.087
C21: C3 1.464, C9 1.371, S17 1.727
O24: C7 1.413, C20 1.410
O28: N5 1.222

Double bond: O2=N5
Aromatic bonds: C1:C3, C1:C11, C3:C16, C4:C13, C4:C16, C8:C9, C8:C12, C9:C21, C11:C13, C12:S17, S17:C21

SMILES: COCc1ccc(-c2ccc([N+](=O)[O-])cc2)s1

Atoms in the order of the SMILES: C7, O24, C20, C12, C8, C9, C21, C3, C16, C4, C13, N5, O2, O28, C11, C1, S17

26
C11H12O2S
C -0.521 0.172 1.170
C 0.555 1.790 -0.965
H -0.003 1.933 2.293
H 1.565 0.258 1.168
H 0.314 -0.045 -2.903
C 0.796 -0.204 0.545
C -2.137 1.335 2.381
C 1.005 -1.695 0.552
C 0.243 -0.505 -1.918
H -3.949 0.150 1.992
H 0.982 3.468 -0.268
H -0.818 -0.534 -1.664
C 0.975 0.345 -0.893
S -1.961 -0.735 0.898
H 1.130 -2.152 1.525
H -2.532 2.107 3.023
C -2.895 0.327 1.858
C -0.774 1.242 1.988
C 0.822 -1.913 -1.932
O -0.345 2.234 -1.625
H 2.049 0.318 -1.102
H 1.191 -3.516 -0.443
C 1.023 -2.451 -0.547
O 1.333 2.572 -0.181
H 0.167 -2.583 -2.492
H 1.781 -1.919 -2.460

Bonds of each atom but hydrogen, with their lengths:
C1: C6 1.505, S14 1.723, C18 1.370
C2: C13 1.507, O20 1.201, O24 1.353
C6: C1 1.505, H4 1.092, C8 1.506, C13 1.550
C7: H16 1.079, C17 1.365, C18 1.422
C8: C6 1.506, H15 1.082, C23 1.334
C9: H5 1.089, H12 1.091, C13 1.520, C19 1.522
C13: C2 1.507, C6 1.550, C9 1.520, H21 1.094
S14: C1 1.723, C17 1.709
C17: C7 1.365, H10 1.077, S14 1.709
C18: C1 1.370, H3 1.079, C7 1.422
C19: C9 1.522, C23 1.499, H25 1.092, H26 1.095
O20: C2 1.201
C23: C8 1.334, C19 1.499, H22 1.083
O24: C2 1.353, H11 0.966

Double bonds: C2=O20, C8=C23
Aromatic bonds: C1:S14, C1:C18, C7:C17, C7:C18, S14:C17

SMILES: O=C(O)[C@@H]1CCC=C[C@@H]1c1cccs1

Atoms in the order of the SMILES: O20, C2, O24, C13, C9, C19, C23, C8, C6, C1, C18, C7, C17, S14